Effects of one substituent (computed, gas phase, 298.15 K, ±0.5 kcal/mol)

Addition of hydrogen cyanide to the carbonyl group with C#N

substituent	molecule	product	reaction enthalpy (kcal/mol)
hydroxy	O=C(CO)CF	N#CC(O)(CO)CF	-11.7
carboxy	O=C(O)CC(=O)CF	N#CC(O)(CF)CC(=O)O	-13.5
methoxy	COCC(=O)CF	COCC(O)(C#N)CF	-14.3
carbamoyl	NC(=O)CC(=O)CF	N#CC(O)(CF)CC(N)=O	-14.5
fluoro	O=C(CF)CF	N#CC(O)(CF)CF	-13.5
acetoxy	CC(=O)OCC(=O)CF	CC(=O)OCC(O)(C#N)CF	-13.0
phenyl	O=C(CF)Cc1ccccc1	N#CC(O)(CF)Cc1ccccc1	-12.9
tert-butyl	CC(C)(C)CC(=O)CF	CC(C)(C)CC(O)(C#N)CF	-9.8
aminomethyl	NCCC(=O)CF	N#CC(O)(CF)CCN	-15.8
H	CC(=O)CF	CC(O)(C#N)CF	-11.8
isopropenyl	C=C(C)CC(=O)CF	C=C(C)CC(O)(C#N)CF	-12.7
4-methoxyphenyl	COc1ccc(CC(=O)CF)cc1	COc1ccc(CC(O)(C#N)CF)cc1	-13.1

Bond dissociation enthalpy

substituent	molecule	product	bond dissociation enthalpy (kcal/mol)
bromo	BrC1CCN(Cc2ccccc2)CC1	BrC1C[CH]N(Cc2ccccc2)CC1 + [H]	92.2
methyl	CC1CCN(Cc2ccccc2)CC1	CC1C[CH]N(Cc2ccccc2)CC1 + [H]	92.2
H	c1ccc(CN2CCCCC2)cc1	[CH]1CCCCN1Cc1ccccc1 + [H]	92.7
hydroxymethyl	OCC1CCN(Cc2ccccc2)CC1	OCC1C[CH]N(Cc2ccccc2)CC1 + [H]	92.7
amino	NC1CCN(Cc2ccccc2)CC1	NC1C[CH]N(Cc2ccccc2)CC1 + [H]	92.6
ethyl	CCC1CCN(Cc2ccccc2)CC1	CCC1C[CH]N(Cc2ccccc2)CC1 + [H]	92.2
carboxy	O=C(O)C1CCN(Cc2ccccc2)CC1	O=C(O)C1C[CH]N(Cc2ccccc2)CC1 + [H]	92.3
cyano	N#CC1CCN(Cc2ccccc2)CC1	N#CC1C[CH]N(Cc2ccccc2)CC1 + [H]	92.1
tert-butyl	CC(C)(C)C1CCN(Cc2ccccc2)CC1	CC(C)(C)C1C[CH]N(Cc2ccccc2)CC1 + [H]	92.2
chloro	ClC1CCN(Cc2ccccc2)CC1	ClC1C[CH]N(Cc2ccccc2)CC1 + [H]	92.7
methoxycarbonyl	COC(=O)C1CCN(Cc2ccccc2)CC1	COC(=O)C1C[CH]N(Cc2ccccc2)CC1 + [H]	92.3
formyl	O=CC1CCN(Cc2ccccc2)CC1	O=CC1C[CH]N(Cc2ccccc2)CC1 + [H]	92.5